**Heats of reaction (calculated, isolated molecules, 298.15 K, machine-learned potential, ±0.03 eV)**

reaction: reaction enthalpy (eV)
ON=Cc1nsnc1O + [H][H] (hydrogen) → ONCc1nsnc1O: -0.532
ON=Cc1nsnc1O + C (methane) → C=NO + Cc1nsnc1O: 0.340
ON=Cn1cc(S)nn1 + ClCl (chlorine) → ON=Cn1nnc(S)c1Cl + Cl (hydrogen chloride): -0.943
ON=Cn1cc(S)nn1 + [H][H] (hydrogen) → ONCn1cc(S)nn1: -0.754
ON=Cn1cc(S)nn1 + O[N+](=O)[O-] (nitric acid) → O=[N+]([O-])c1c(S)nnn1C=NO + O (water): -0.767
ON=Cn1cccc1 + [H][H] (hydrogen) → ONCn1cccc1: -0.610
ON=Cn1cccc1 + O[N+](=O)[O-] (nitric acid) → O=[N+]([O-])c1ccn(C=NO)c1 + O (water): -1.282
ON=Cn1cccc1 + O[N+](=O)[O-] (nitric acid) → O=[N+]([O-])c1cccn1C=NO + O (water): -1.117
ON=Cn1cccc1 + ClCl (chlorine) → ON=Cn1cccc1Cl + Cl (hydrogen chloride): -1.099
ON=Cn1ccnn1 + ClCl (chlorine) → ON=Cn1nncc1Cl + Cl (hydrogen chloride): -0.920
ON=Cn1ccnn1 + ClCl (chlorine) → ON=Cn1cc(Cl)nn1 + Cl (hydrogen chloride): -1.106
ON=Cn1ccnn1 + O[N+](=O)[O-] (nitric acid) → O=[N+]([O-])c1cn(C=NO)nn1 + O (water): -0.996
ON=Cn1ccnn1 + [H][H] (hydrogen) → ONCn1ccnn1: -0.748
ON=Cn1cncn1 + O[N+](=O)[O-] (nitric acid) → O=[N+]([O-])c1ncn(C=NO)n1 + O (water): -0.895
ON=Cn1cncn1 + ClCl (chlorine) → ON=Cn1cnc(Cl)n1 + Cl (hydrogen chloride): -1.145
ON=Cn1cncn1 + [H][H] (hydrogen) → ONCn1cncn1: -0.738
ON=Cn1cncn1 + ClCl (chlorine) → ON=Cn1ncnc1Cl + Cl (hydrogen chloride): -0.982
ON=Cn1cnnc1O + O[N+](=O)[O-] (nitric acid) → O=[N+]([O-])c1nnc(O)n1C=NO + O (water): -0.817
ON=Cn1cnnc1O + ClCl (chlorine) → ON=Cn1c(O)nnc1Cl + Cl (hydrogen chloride): -1.051
ON=Cn1cnnc1O + [H][H] (hydrogen) → ONCn1cnnc1O: -0.714